Calculated effects of one substituent (isolated molecules, 298.15 K, from a machine-learned potential, ±3 kJ/mol):

Bond dissociation enthalpy:

substituent,molecule,product,bond dissociation enthalpy (kJ/mol)
methoxycarbonyl,COC(=O)CC(=O)Nc1cccc([N+](=O)[O-])c1,COC(=O)CC(=O)[N]c1cccc([N+](=O)[O-])c1 + [H],428
carboxy,O=C(O)CC(=O)Nc1cccc([N+](=O)[O-])c1,O=C(O)CC(=O)[N]c1cccc([N+](=O)[O-])c1 + [H],427
nitro,O=C(C[N+](=O)[O-])Nc1cccc([N+](=O)[O-])c1,O=C(C[N+](=O)[O-])[N]c1cccc([N+](=O)[O-])c1 + [H],415
chloro,O=C(CCl)Nc1cccc([N+](=O)[O-])c1,O=C(CCl)[N]c1cccc([N+](=O)[O-])c1 + [H],422
ethynyl,C#CCC(=O)Nc1cccc([N+](=O)[O-])c1,C#CCC(=O)[N]c1cccc([N+](=O)[O-])c1 + [H],422
hydroxymethyl,O=C(CCO)Nc1cccc([N+](=O)[O-])c1,O=C(CCO)[N]c1cccc([N+](=O)[O-])c1 + [H],414
formyl,O=CCC(=O)Nc1cccc([N+](=O)[O-])c1,O=CCC(=O)[N]c1cccc([N+](=O)[O-])c1 + [H],425
acetoxy,CC(=O)OCC(=O)Nc1cccc([N+](=O)[O-])c1,CC(=O)OCC(=O)[N]c1cccc([N+](=O)[O-])c1 + [H],409
cyclopropyl,O=C(CC1CC1)Nc1cccc([N+](=O)[O-])c1,O=C(CC1CC1)[N]c1cccc([N+](=O)[O-])c1 + [H],417
mercapto,O=C(CS)Nc1cccc([N+](=O)[O-])c1,O=C(CS)[N]c1cccc([N+](=O)[O-])c1 + [H],418
trifluoromethyl,O=C(CC(F)(F)F)Nc1cccc([N+](=O)[O-])c1,O=C(CC(F)(F)F)[N]c1cccc([N+](=O)[O-])c1 + [H],417
fluoro,O=C(CF)Nc1cccc([N+](=O)[O-])c1,O=C(CF)[N]c1cccc([N+](=O)[O-])c1 + [H],435
aminomethyl,NCCC(=O)Nc1cccc([N+](=O)[O-])c1,NCCC(=O)[N]c1cccc([N+](=O)[O-])c1 + [H],425
acetamido,CC(=O)NCC(=O)Nc1cccc([N+](=O)[O-])c1,CC(=O)NCC(=O)[N]c1cccc([N+](=O)[O-])c1 + [H],436
amino,NCC(=O)Nc1cccc([N+](=O)[O-])c1,NCC(=O)[N]c1cccc([N+](=O)[O-])c1 + [H],424
cyano,N#CCC(=O)Nc1cccc([N+](=O)[O-])c1,N#CCC(=O)[N]c1cccc([N+](=O)[O-])c1 + [H],418
vinyl,C=CCC(=O)Nc1cccc([N+](=O)[O-])c1,C=CCC(=O)[N]c1cccc([N+](=O)[O-])c1 + [H],418
acetyl,CC(=O)CC(=O)Nc1cccc([N+](=O)[O-])c1,CC(=O)CC(=O)[N]c1cccc([N+](=O)[O-])c1 + [H],429
dimethylamino,CN(C)CC(=O)Nc1cccc([N+](=O)[O-])c1,CN(C)CC(=O)[N]c1cccc([N+](=O)[O-])c1 + [H],432
methyl,CCC(=O)Nc1cccc([N+](=O)[O-])c1,CCC(=O)[N]c1cccc([N+](=O)[O-])c1 + [H],412

substituent,molecule,product,bond dissociation enthalpy (kJ/mol)
4-(trifluoromethyl)phenyl,O=C(CCO)Cc1ccc(C(F)(F)F)cc1,[CH2]C(=O)Cc1ccc(C(F)(F)F)cc1 + [CH2]O,349
hydroxy,O=C(CO)CCO,[CH2]C(=O)CO + [CH2]O,346
chloromethyl,O=C(CCO)CCCl,[CH2]C(=O)CCCl + [CH2]O,347
2-oxopropyl,CC(=O)CCC(=O)CCO,[CH2]C(=O)CCC(C)=O + [CH2]O,354
bromo,O=C(CBr)CCO,[CH2]C(=O)CBr + [CH2]O,346
methylsulfonyl,CS(=O)(=O)CC(=O)CCO,[CH2]C(=O)CS(C)(=O)=O + [CH2]O,346
4-cyanophenyl,N#Cc1ccc(CC(=O)CCO)cc1,[CH2]C(=O)Cc1ccc(C#N)cc1 + [CH2]O,348
mercapto,O=C(CS)CCO,[CH2]C(=O)CS + [CH2]O,348
fluoro,O=C(CF)CCO,[CH2]C(=O)CF + [CH2]O,344
trimethylsilyl,C[Si](C)(C)CC(=O)CCO,[CH2]C(=O)C[Si](C)(C)C + [CH2]O,352
dimethylamino,CN(C)CC(=O)CCO,[CH2]C(=O)CN(C)C + [CH2]O,345
acetamido,CC(=O)NCC(=O)CCO,[CH2]C(=O)CNC(C)=O + [CH2]O,346
tert-butyl,CC(C)(C)CC(=O)CCO,[CH2]C(=O)CC(C)(C)C + [CH2]O,348
4-fluorophenyl,O=C(CCO)Cc1ccc(F)cc1,[CH2]C(=O)Cc1ccc(F)cc1 + [CH2]O,349
silyl,O=C(C[SiH3])CCO,[CH2]C(=O)C[SiH3] + [CH2]O,350
carboxy,O=C(O)CC(=O)CCO,[CH2]C(=O)CC(=O)O + [CH2]O,348
trifluoromethoxy,O=C(CCO)COC(F)(F)F,[CH2]C(=O)COC(F)(F)F + [CH2]O,343
ethyl,CCCC(=O)CCO,[CH2]C(=O)CCC + [CH2]O,349
methoxycarbonyl,COC(=O)CC(=O)CCO,[CH2]C(=O)CC(=O)OC + [CH2]O,348
formyl,O=CCC(=O)CCO,[CH2]C(=O)CC=O + [CH2]O,347

Deprotonation enthalpy:

substituent,molecule,product,deprotonation enthalpy (kJ/mol)
chloro,OCNC(=S)NCl,OCNC(=S)[N-]Cl,1365
dimethylphosphino,CP(C)NC(=S)NCO,CP(C)[N-]C(=S)NCO,1413
4-nitrophenyl,O=[N+]([O-])c1ccc(NC(=S)NCO)cc1,O=[N+]([O-])c1ccc([N-]C(=S)NCO)cc1,1348
2-thienyl,OCNC(=S)Nc1cccs1,OCNC(=S)[N-]c1cccs1,1387
4-(trifluoromethyl)phenyl,OCNC(=S)Nc1ccc(C(F)(F)F)cc1,OCNC(=S)[N-]c1ccc(C(F)(F)F)cc1,1368
methylsulfinyl,CS(=O)NC(=S)NCO,CS(=O)[N-]C(=S)NCO,1365
fluoro,OCNC(=S)NF,OCNC(=S)[N-]F,1357
H,NC(=S)NCO,[NH-]C(=S)NCO,1425